# Computed reaction enthalpies from bond strengths (isolated molecules, 298.15 K, bond dissociation enthalpies in kJ/mol, ±2 kJ/mol)

C=CCSC=CNC(C)=O + [H][H] → CC=O + C=CCSC=CN
Broken: C-N in C=CCSC=CNC(C)=O 333, H-H in [H][H] 435
Formed: C-H in CC=O 373, N-H in C=CCSC=CN 356
ΔH = 768 - 729 = 39 kJ/mol